Electron affinities of radicals, calculated (gas phase, 298.15 K, ±0.5 kcal/mol)

radical: anion; electron affinity (kcal/mol)
- [C]#CC1CCCC1C: [C-]#CC1CCCC1C; 67.6
- [C]#CC1CCCC1C#C: [C-]#CC1CCCC1C#C; 72.1